Conformers (calculated, gas phase, atoms numbered as in the SMILES, hydrogens last, ±0.004 eV)

**FC(F)[C@H]1CCSC[C@@H]1/C=C/c1cccc2cnnnc12**

conformer	shape	relative energy (eV)
1	F1-C2-C4-C5 164°; C8-C9-C10-C11 104°; C10-C11-C12-C13 -30°; C2 on C4 equatorial; C10 on C9 equatorial	0.000
2	F1-C2-C4-C5 55°; C8-C9-C10-C11 -75°; C10-C11-C12-C13 -23°; C2 on C4 equatorial; C10 on C9 equatorial	0.018
3	F1-C2-C4-C5 -79°; C8-C9-C10-C11 -13°; C10-C11-C12-C13 -23°; C2 on C4 equatorial; C10 on C9 equatorial	0.042
4	F1-C2-C4-C5 58°; C8-C9-C10-C11 133°; C10-C11-C12-C13 26°; C2 on C4 axial; C10 on C9 axial	0.057
5	F1-C2-C4-C5 166°; C8-C9-C10-C11 -16°; C10-C11-C12-C13 27°; C2 on C4 equatorial; C10 on C9 equatorial	0.065

**FC(F)[C@H]1CCSC[C@@H]1/C=C\c1cccc2cnnnc12**

conformer	shape	relative energy (eV)
1	F1-C2-C4-C5 172°; C8-C9-C10-C11 128°; C10-C11-C12-C13 40°; C2 on C4 axial; C10 on C9 axial	0.000
2	F1-C2-C4-C5 -66°; C8-C9-C10-C11 125°; C10-C11-C12-C13 -113°; C2 on C4 axial; C10 on C9 axial	0.008
3	F1-C2-C4-C5 176°; C8-C9-C10-C11 166°; C10-C11-C12-C13 -55°; C2 on C4 axial; C10 on C9 axial	0.041
4	F1-C2-C4-C5 -55°; C8-C9-C10-C11 -101°; C10-C11-C12-C13 -119°; C2 on C4 equatorial; C10 on C9 equatorial	0.073
5	F1-C2-C4-C5 56°; C8-C9-C10-C11 140°; C10-C11-C12-C13 -63°; C2 on C4 axial; C10 on C9 axial	0.084

**FC(F)[C@H]1CCc2c[nH]cc2C1**

conformer	shape	relative energy (eV)
1	F1-C2-C4-C5 180°	0.000
2	F1-C2-C4-C5 55°	0.014
3	F1-C2-C4-C5 167°	0.118